Enthalpies of isomers, computed (gas phase, 298.15 K)

C12H24OS2Si (±1.1 kJ/mol):

| isomer | relative enthalpy (kJ/mol) |
| --- | --- |
| C[Si](C)(C)[C@@H]1CCSC[C@@H]1S[C@@H]1CCOC1 | 5 |
| C[Si](C)(C)[C@@H]1CCSC[C@H]1S[C@@H]1CCOC1 | 0 |
| C[Si](C)(C)[C@@H]1CCSC[C@H]1S[C@H]1CCOC1 | 1 |
| C[Si](C)(C)[C@@H]1CCSC[C@@H]1S[C@H]1CCOC1 | 7 |

C15H15ClN2O (±1.2 kJ/mol):

| isomer | relative enthalpy (kJ/mol) |
| --- | --- |
| Nc1ccc2c(/N=C(\Cl)[C@@H]3CCOC3)cccc2c1 | 0 |
| Nc1ccc2c(/N=C(/Cl)[C@@H]3CCOC3)cccc2c1 | 14 |

C11H12N2 (±1 kJ/mol):

| isomer | relative enthalpy (kJ/mol) |
| --- | --- |
| C(=C\C1CC1)/C=N/c1ccncc1 | 0 |
| C(=C/C1CC1)/C=N/c1ccncc1 | 4 |
| C(/C=C/C1CC1)=N/c1ccncc1 | 4 |
| C(=C/C1CC1)/C=N\c1ccncc1 | 12 |

C3H7NO2 (±0.7 kJ/mol):

| isomer | relative enthalpy (kJ/mol) |
| --- | --- |
| CO/C=[N+](\C)[O-] | 10 |
| CO/C=[N+](/C)[O-] | 0 |

C12H11N3O3S (±3 kJ/mol):

| isomer | relative enthalpy (kJ/mol) |
| --- | --- |
| O=S(=O)(Nc1ccc2c(c1)CCO2)c1cccnn1 | 195 |
| C=Cc1c(S(C)(=O)=O)ncc2cncc(/C=N/O)c12 | 299 |
| NC(=O)c1cccc(S(=O)(=O)c2ncccc2N)c1 | 0 |

C5H11O2PS (±1.7 kJ/mol):

| isomer | relative enthalpy (kJ/mol) |
| --- | --- |
| CP(C)[C@@H]1O[C@H]1[S@@](C)=O | 109 |
| CP(C)C(=O)C[S@@](C)=O | 0 |

C12H20N8OS (±1.3 kJ/mol):

| isomer | relative enthalpy (kJ/mol) |
| --- | --- |
| C[C@@](CCc1nnns1)(c1nn[nH]n1)N1CCC[C@H](O)CC1 | 10 |
| C[C@@](CCc1nnns1)(c1nn[nH]n1)N1CCC[C@@H](O)CC1 | 0 |

C7H10O3S (±0.9 kJ/mol):

| isomer | relative enthalpy (kJ/mol) |
| --- | --- |
| CS[C@@H]1C(=O)OC[C@@H]1[C@H]1CO1 | 7 |
| CS[C@@H]1C(=O)OC[C@H]1[C@H]1CO1 | 2 |
| CS[C@@H]1C(=O)OC[C@@H]1[C@@H]1CO1 | 5 |
| CS[C@@H]1C(=O)OC[C@H]1[C@@H]1CO1 | 0 |